Reaction enthalpies from bond strengths (calculated, isolated molecules, 298.15 K, bond dissociation enthalpies in kJ/mol, from a machine-learned potential, ±3 kJ/mol)

CC(=O)OCC(=O)Nc1cccc(Br)c1 + [H][H] → CC=O + O=C(CO)Nc1cccc(Br)c1
Broken: C-O in CC(=O)OCC(=O)Nc1cccc(Br)c1 409.9, H-H in [H][H] 435.4
Formed: C-H in CC=O 372.9, O-H in O=C(CO)Nc1cccc(Br)c1 440.4
ΔH = 845.3 - 813.3 = 32.0 kJ/mol